# Reaction thermochemistry (calculated, isolated molecules, 298.15 K, from a machine-learned potential, ±0.8 kcal/mol)

reaction: ΔH (kcal/mol); ΔG (kcal/mol); log10 K
O=C(C=CC(O)S)c1ccco1 + O[N+](=O)[O-] ⇌ O=C(C=CC(O)S)c1ccc([N+](=O)[O-])o1 + O: -24.6; -23.9; 17.5
FC(F)(F)OC1CCC2COCCC21 + ClCl ⇌ FC(F)(F)OC1CCC2COC(Cl)CC21 + Cl: -31.5; -31.0; 22.8
Nc1ccc(C2C=C2c2ccc(Cl)cc2)cc1 + O[N+](=O)[O-] ⇌ Nc1ccc(C2C=C2c2ccc(Cl)c([N+](=O)[O-])c2)cc1 + O: -22.9; -21.2; 15.5
ClC1CCC(C2CC2)C1 ⇌ C1=CC(C2CC2)CC1 + Cl: 14.6; 3.8; -2.8
OCCc1cncnc1 + ClCl ⇌ OCCc1cnc(Cl)nc1 + Cl: -29.8; -29.4; 21.5
CS(=O)(=O)c1nc2ccc(C(N)=O)cc2[nH]1 + ClCl ⇌ CS(=O)(=O)c1nc2c(Cl)cc(C(N)=O)cc2[nH]1 + Cl: -27.5; -27.0; 19.8
N#Cc1cc(CN)nc(Br)n1 + O ⇌ NCc1cc(C(N)=O)nc(Br)n1: -25.8; -14.4; 10.5
CC(=O)Oc1ccc(Cc2ccccc2)[nH]1 + ClCl ⇌ O=C(CCl)Oc1ccc(Cc2ccccc2)[nH]1 + Cl: -22.5; -21.5; 15.7